# Reaction enthalpies from bond strengths (computed, isolated molecules, 298.15 K, bond dissociation enthalpies in kcal/mol, ±0.5 kcal/mol)

CCC(=O)NCC(C)=O + OO → CO + CC(=O)CNC(=O)CO
Broken: C-C in CCC(=O)NCC(C)=O 86.3, O-O in OO 50.1
Formed: C-O in CO 91.8, C-O in CC(=O)CNC(=O)CO 91.9
ΔH = 136.4 - 183.7 = -47.3 kcal/mol

CCC(=O)NCC(N)=O + N → CCC(N)=O + NCC(N)=O
Broken: C-N in CCC(=O)NCC(N)=O 95.8, N-H in N 107.2
Formed: C-N in CCC(N)=O 98.1, N-H in NCC(N)=O 99.6
ΔH = 203.0 - 197.7 = 5.3 kcal/mol